# Computed reaction enthalpies from bond strengths (gas phase, 298.15 K, bond dissociation enthalpies in kJ/mol, machine-learned potential, ±2 kJ/mol)

C[Si](C)(C)OC=Cc1cccs1 + chloromethane, CCl -> CO[Si](C)(C)C + ClC=Cc1cccs1: ΔH 30.8 kJ/mol
  broken: O-C in C[Si](C)(C)OC=Cc1cccs1 471.6, C-Cl in chloromethane, CCl 349.7
  formed: O-C in CO[Si](C)(C)C 390.9, C-Cl in ClC=Cc1cccs1 399.6